## Calculated bond strengths (isolated molecules, 298.15 K, machine-learned potential, ±2 kJ/mol)

### CC(=O)Nc1ncc(-c2ccccc2)cn1

bond: radicals formed | bond dissociation enthalpy (kJ/mol)
- C-C: CC(=O)Nc1nc[c]cn1 + phenyl radical, [c]1ccccc1 | 506.7
- C-H: CC(=O)Nc1ncc(-c2cc[c]cc2)cn1 + hydrogen atom, [H] | 473.6
- C-N: CC([NH])=O + [c]1ncc(-c2ccccc2)cn1 | 472.9
- C-H: CC(=O)Nc1ncc(-c2c[c]ccc2)cn1 + hydrogen atom, [H] | 472.3
- C-H: CC(=O)Nc1ncc(-c2[c]cccc2)cn1 + hydrogen atom, [H] | 471.4
- C-H: CC(=O)Nc1n[c]c(-c2ccccc2)cn1 + hydrogen atom, [H] | 446.0
- N-H: CC(=O)[N]c1ncc(-c2ccccc2)cn1 + hydrogen atom, [H] | 439.5
- C-H: [CH2]C(=O)Nc1ncc(-c2ccccc2)cn1 + hydrogen atom, [H] | 409.8
- C-N: acetyl radical, C[C]=O + [NH]c1ncc(-c2ccccc2)cn1 | 378.3
- C-C: methyl radical, [CH3] + O=[C]Nc1ncc(-c2ccccc2)cn1 | 370.6

### Cc1ccc(BCF)cc1

- C-B: Cc1cc[c]cc1 + [BH]CF | 501.1
- C-H: Cc1[c]cc(BCF)cc1 + hydrogen atom, [H] | 470.7
- C-H: Cc1c[c]c(BCF)cc1 + hydrogen atom, [H] | 464.5
- B-H: Cc1ccc([B]CF)cc1 + hydrogen atom, [H] | 440.0
- C-C: methyl radical, [CH3] + FCBc1cc[c]cc1 | 427.3
- C-B: [BH]c1ccc(C)cc1 + [CH2]F | 425.1
- C-F: [CH2]Bc1ccc(C)cc1 + fluorine atom, [F] | 421.9
- C-H: [CH2]c1ccc(BCF)cc1 + hydrogen atom, [H] | 371.5
- C-H: Cc1ccc(B[CH]F)cc1 + hydrogen atom, [H] | 358.2

### C#CCC1=CC(O)C1

- C-H: [C]#CCC1=CC(O)C1 + hydrogen atom, [H] | 558.1
- C-H: C#CCC1=[C]C(O)C1 + hydrogen atom, [H] | 468.4
- C-C: [C]#C + [CH2]C1=CC(O)C1 | 458.5
- O-H: C#CCC1=CC([O])C1 + hydrogen atom, [H] | 438.0
- C-C: C#C[CH2] + OC1C=[C]C1 | 385.2
- C-H: C#CCC1=CC(O)[CH]1 + hydrogen atom, [H] | 381.3
- C-H: C#CCC1=C[C](O)C1 + hydrogen atom, [H] | 375.0
- C-O: C#CCC1=C[CH]C1 + hydroxyl radical, [OH] | 368.9
- C-H: C#C[CH]C1=CC(O)C1 + hydrogen atom, [H] | 325.8

### N#CC1CC(F)OC1=O

- C-F: N#CC1C[CH]OC1=O + fluorine atom, [F] | 491.2
- C-C: [C]#N + O=C1[CH]CC(F)O1 | 458.3
- C-H: N#CC1[CH]C(F)OC1=O + hydrogen atom, [H] | 433.4
- C-H: N#CC1C[C](F)OC1=O + hydrogen atom, [H] | 430.5
- C-H: N#C[C]1CC(F)OC1=O + hydrogen atom, [H] | 371.8

### C=Cc1c[nH]c2cc(C(=O)OC)ccc12

- C-C: vinyl radical, [CH]=C + COC(=O)c1ccc2[c]c[nH]c2c1 | 516.9
- C-H: C=Cc1[c][nH]c2cc(C(=O)OC)ccc12 + hydrogen atom, [H] | 499.4
- C-H: C=Cc1c[nH]c2[c]c(C(=O)OC)ccc12 + hydrogen atom, [H] | 479.6
- C-H: C=Cc1c[nH]c2cc(C(=O)OC)[c]cc12 + hydrogen atom, [H] | 476.7
- C-H: C=Cc1c[nH]c2cc(C(=O)OC)c[c]c12 + hydrogen atom, [H] | 468.1
- C-H: [CH]=Cc1c[nH]c2cc(C(=O)OC)ccc12 + hydrogen atom, [H] | 461.7
- C-C: C=Cc1c[nH]c2c[c]ccc12 + CO[C]=O | 456.7
- C-H: C=[C]c1c[nH]c2cc(C(=O)OC)ccc12 + hydrogen atom, [H] | 432.7
- C-O: C=Cc1c[nH]c2cc([C]=O)ccc12 + methoxy radical, C[O] | 418.8
- C-H: [CH2]OC(=O)c1ccc2c(C=C)c[nH]c2c1 + hydrogen atom, [H] | 414.3
- C-O: C=Cc1c[nH]c2cc(C([O])=O)ccc12 + methyl radical, [CH3] | 364.2
- N-H: C=CC1=C[N]c2cc(C(=O)OC)ccc21 + hydrogen atom, [H] | 364.0

### COP(=O)(O)OCC(F)F

- O-P: CO[P](=O)OCC(F)F + hydroxyl radical, [OH] | 522.5
- C-F: COP(=O)(O)OC[CH]F + fluorine atom, [F] | 502.5
- O-H: COP([O])(=O)OCC(F)F + hydrogen atom, [H] | 481.5
- O-P: methoxy radical, C[O] + O=[P](O)OCC(F)F | 476.5
- O-P: CO[P](=O)O + [O]CC(F)F | 474.7
- C-H: COP(=O)(O)OC[C](F)F + hydrogen atom, [H] | 430.9
- C-H: [CH2]OP(=O)(O)OCC(F)F + hydrogen atom, [H] | 423.4
- C-H: COP(=O)(O)O[CH]C(F)F + hydrogen atom, [H] | 419.1
- C-C: [CH2]OP(=O)(O)OC + F[CH]F | 394.0
- C-O: methyl radical, [CH3] + [O]P(=O)(O)OCC(F)F | 387.0
- C-O: COP([O])(=O)O + [CH2]C(F)F | 387.0